# Acidities, calculated (isolated molecules, 298.15 K, machine-learned potential, ±0.6 kcal/mol)

## Sc1c[nH]c2cc(-c3ccccc3)ccc12

ion formed	atom	deprotonation enthalpy (kcal/mol)
Sc1c[n-]c2cc(-c3ccccc3)ccc12	N	339.0
[S-]c1c[nH]c2cc(-c3ccccc3)ccc12	S	341.5

## C#CCC(=S)C(=O)OC

ion formed	atom	deprotonation enthalpy (kcal/mol)
[C-]#CCC(=S)C(=O)OC	C	368.4